**Heats of reaction, calculated (gas phase, 298.15 K, machine-learned potential, ±3 kJ/mol)**

| reaction | reaction enthalpy (kJ/mol) | ΔG (kJ/mol) |
| --- | --- | --- |
| Cc1ccc(C2NC(=O)NC2=O)c([N+](=O)[O-])c1 + O (water) = Cc1ccc(C2NC(=O)NC2=O)cc1 + O[N+](=O)[O-] (nitric acid) | 117 | 108 |
| O=C1NC(=O)C(c2ccc(CCl)cc2)N1 + Cl (hydrogen chloride) = Cc1ccc(C2NC(=O)NC2=O)cc1 + ClCl (chlorine) | 112 | 108 |
| Cc1ccc(C2NC(=O)NC2=O)cc1[N+](=O)[O-] + O (water) = Cc1ccc(C2NC(=O)NC2=O)cc1 + O[N+](=O)[O-] (nitric acid) | 117 | 106 |
| Cc1ccc(C2NC(=O)NC2=O)c(Cl)c1 + Cl (hydrogen chloride) = Cc1ccc(C2NC(=O)NC2=O)cc1 + ClCl (chlorine) | 119 | 116 |
| NCC1(Cl)NC(=O)NC1=O + Cl (hydrogen chloride) = NCC1NC(=O)NC1=O + ClCl (chlorine) | 124 | 120 |
| CC1NC(=O)NC1=O + CN (methylamine) = NCC1NC(=O)NC1=O + C (methane) | -24 | -14 |
| NC(Cl)C1NC(=O)NC1=O + Cl (hydrogen chloride) = NCC1NC(=O)NC1=O + ClCl (chlorine) | 145 | 141 |
| Nc1ccc(C2NC(=O)NC2=O)cc1Cl + Cl (hydrogen chloride) = Nc1ccc(C2NC(=O)NC2=O)cc1 + ClCl (chlorine) | 126 | 122 |
| Nc1ccc(C2(Cl)NC(=O)NC2=O)cc1 + Cl (hydrogen chloride) = Nc1ccc(C2NC(=O)NC2=O)cc1 + ClCl (chlorine) | 119 | 115 |
| Nc1ccc(C2NC(=O)NC2=O)cc1[N+](=O)[O-] + O (water) = Nc1ccc(C2NC(=O)NC2=O)cc1 + O[N+](=O)[O-] (nitric acid) | 131 | 124 |
| Nc1ccc(C2NC(=O)NC2=O)c(Cl)c1 + Cl (hydrogen chloride) = Nc1ccc(C2NC(=O)NC2=O)cc1 + ClCl (chlorine) | 120 | 117 |
| O=C1NC(=O)C(Cl)(B(O)O)N1 + Cl (hydrogen chloride) = O=C1NC(=O)C(B(O)O)N1 + ClCl (chlorine) | 114 | 113 |
| CC1NC(=O)NC1=O + FC(F)F (fluoroform) = O=C1NC(=O)C(C(F)(F)F)N1 + C (methane) | -6 | 2 |
| O=C1NC(=O)C(Cl)(C(F)(F)F)N1 + Cl (hydrogen chloride) = O=C1NC(=O)C(C(F)(F)F)N1 + ClCl (chlorine) | 103 | 100 |
| O=C1NC(=O)C(Cl)(C(F)F)N1 + Cl (hydrogen chloride) = O=C1NC(=O)C(C(F)F)N1 + ClCl (chlorine) | 111 | 108 |
| CC1NC(=O)NC1=O + FCF = O=C1NC(=O)C(C(F)F)N1 + C (methane) | -20 | -12 |
| O=C1NC(=O)C(C(F)(F)Cl)N1 + Cl (hydrogen chloride) = O=C1NC(=O)C(C(F)F)N1 + ClCl (chlorine) | 116 | 112 |
| CC(C)C1NC(=O)NC1=O = O=C1NC(=O)C(C2CC2)N1 + [H][H] (hydrogen) | 162 | 128 |
| O=C1NC(=O)C(C2(Cl)CC2)N1 + Cl (hydrogen chloride) = O=C1NC(=O)C(C2CC2)N1 + ClCl (chlorine) | 122 | 118 |
| O=C1NC(=O)C(Cl)(C2CC2)N1 + Cl (hydrogen chloride) = O=C1NC(=O)C(C2CC2)N1 + ClCl (chlorine) | 124 | 119 |
| CCCC1NC(=O)NC1=O = O=C1NC(=O)C(C2CC2)N1 + [H][H] (hydrogen) | 154 | 122 |
| O=C1NC(=O)C(C2CC(Cl)C2)N1 + Cl (hydrogen chloride) = O=C1NC(=O)C(C2CCC2)N1 + ClCl (chlorine) | 132 | 128 |
| O=C1NC(=O)C(C2CCC2Cl)N1 + Cl (hydrogen chloride) = O=C1NC(=O)C(C2CCC2)N1 + ClCl (chlorine) | 135 | 130 |
| CCCCC1NC(=O)NC1=O = O=C1NC(=O)C(C2CCC2)N1 + [H][H] (hydrogen) | 141 | 112 |
| CCC(C)C1NC(=O)NC1=O = O=C1NC(=O)C(C2CCC2)N1 + [H][H] (hydrogen) | 147 | 116 |